## Proton affinities of CC(=O)CCCC(N)=O (calculated, gas phase, 298.15 K, machine-learned potential, ±2 kJ/mol)

ion formed,atom,proton affinity (kJ/mol)
CC(=O)CCCC(N)=[OH+],O,941.3